Calculated heats of reaction (gas phase, 298.15 K, from a machine-learned potential, ±0.6 kcal/mol)

| reaction | ΔH (kcal/mol) |
| --- | --- |
| CCC1CC(=O)OC1=O + methane (C) ⇌ ethane (CC) + CC1CC(=O)OC1=O | 2.9 |
| COC1CC(=O)OC1=O + chlorine (ClCl) ⇌ COC1C(=O)OC(=O)C1Cl + hydrogen chloride (Cl) | -23.3 |